**Calculated conformers (isolated molecules, atoms numbered as in the SMILES, hydrogens last, from a machine-learned potential, ±0.1 kcal/mol)**

Fc1ccc(/C=C/C=C/C=C\OC(F)(F)F)cc1

conformer	shape	energy above the lowest (kcal/mol)
1	C4-C5-C6-C7 3°; C6-C7-C8-C9 180°; C8-C9-C10-C11 179°; C10-C11-O12-C13 180°; C11-O12-C13-F14 -60°	0.00
2	C4-C5-C6-C7 -176°; C6-C7-C8-C9 -179°; C8-C9-C10-C11 -2°; C10-C11-O12-C13 -177°; C11-O12-C13-F14 -60°	2.44
3	C4-C5-C6-C7 12°; C6-C7-C8-C9 25°; C8-C9-C10-C11 179°; C10-C11-O12-C13 171°; C11-O12-C13-F14 60°	3.29
4	C4-C5-C6-C7 175°; C6-C7-C8-C9 -180°; C8-C9-C10-C11 179°; C10-C11-O12-C13 -12°; C11-O12-C13-F14 71°	5.24
5	C4-C5-C6-C7 9°; C6-C7-C8-C9 27°; C8-C9-C10-C11 -1°; C10-C11-O12-C13 -172°; C11-O12-C13-F14 -179°	6.08

Fc1ccc(/C=C/C=C\C=C/OC(F)(F)F)cc1

conformer	shape	energy above the lowest (kcal/mol)
1	C4-C5-C6-C7 6°; C6-C7-C8-C9 -179°; C8-C9-C10-C11 179°; C10-C11-O12-C13 -179°; C11-O12-C13-F14 60°	0.00
2	C4-C5-C6-C7 -174°; C6-C7-C8-C9 -179°; C8-C9-C10-C11 -180°; C10-C11-O12-C13 -166°; C11-O12-C13-F14 -60°	0.04
3	C4-C5-C6-C7 172°; C6-C7-C8-C9 -176°; C8-C9-C10-C11 50°; C10-C11-O12-C13 -164°; C11-O12-C13-F14 60°	2.70
4	C4-C5-C6-C7 -10°; C6-C7-C8-C9 -39°; C8-C9-C10-C11 171°; C10-C11-O12-C13 -170°; C11-O12-C13-F14 60°	3.18